# Calculated binding of pairs of molecules (gas phase, best geometry found, against the relaxed molecules far apart, ±0.1 kcal/mol)

pair                                 interaction energy (kcal/mol)
CC(C)/C=N/N with toluene, Cc1ccccc1  -4.6